## Acidities (computed, isolated molecules, 298.15 K, from a machine-learned potential, ±0.03 eV)

### CC(=O)NCNC(=O)c1cccc(CO)c1

ion formed: atom; deprotonation enthalpy (eV)
CC(=O)NC[N-]C(=O)c1cccc(CO)c1: N; 14.841
CC(=O)[N-]CNC(=O)c1cccc(CO)c1: N; 14.978
[CH2-]C(=O)NCNC(=O)c1cccc(CO)c1: C; 15.640
CC(=O)NCNC(=O)c1cccc(C[O-])c1: O; 15.646

### CC(C)(C=NO)c1c[nH]c(F)n1

CC(C)(C=NO)c1c[n-]c(F)n1: N; 14.533
CC(C)(C=N[O-])c1c[nH]c(F)n1: O; 15.542